Relaxed molecules, calculated positions (Å). Atoms in no particular order

30
C15H14S
C 0.370 2.228 -0.961
C 0.746 3.924 -2.514
H 0.892 4.224 -0.328
H -2.280 -3.405 1.052
H 0.394 2.893 -4.426
C 0.706 3.545 -1.146
H 0.983 4.918 -2.858
C -0.549 -3.087 -0.173
H 1.539 2.803 1.398
C -0.872 -4.147 -0.933
H -0.195 -4.524 -1.686
C 0.236 1.490 0.299
C 0.441 2.889 -3.351
C 0.900 1.931 1.447
H -1.820 -4.652 -0.814
H -0.148 -0.424 3.650
H 1.260 1.604 3.532
H 1.241 -2.209 0.636
C -1.526 -1.578 1.644
H 1.459 -3.076 -0.892
C -0.552 0.341 0.379
C -0.676 -0.376 1.569
C 0.791 -2.423 -0.333
C -0.038 0.107 2.714
C 0.751 1.249 2.647
H 0.720 -1.476 -0.866
C -1.501 -2.674 0.863
S 0.108 1.454 -2.481
H -2.281 -1.556 2.422
H -1.100 0.002 -0.492

Bonds of each atom but hydrogen, with their lengths:
C1: C6 1.372, C12 1.466, S28 1.726
C2: C6 1.420, H7 1.078, C13 1.366
C6: C1 1.372, C2 1.420, H3 1.079
C8: C10 1.344, C23 1.504, C27 1.466
C10: C8 1.344, H11 1.080, H15 1.081
C12: C1 1.466, C14 1.398, C21 1.396
C13: C2 1.366, H5 1.076, S28 1.711
C14: H9 1.082, C12 1.398, C25 1.388
C19: C22 1.474, C27 1.346, H29 1.084
C21: C12 1.396, C22 1.395, H30 1.083
C22: C19 1.474, C21 1.395, C24 1.397
C23: C8 1.504, H18 1.090, H20 1.089, H26 1.089
C24: H16 1.082, C22 1.397, C25 1.390
C25: C14 1.388, H17 1.081, C24 1.390
C27: H4 1.085, C8 1.466, C19 1.346
S28: C1 1.726, C13 1.711

Double bonds: C8=C10, C19=C27
Aromatic bonds: C1:C6, C1:S28, C2:C6, C2:C13, C12:C14, C12:C21, C13:S28, C14:C25, C21:C22, C22:C24, C24:C25

SMILES: C=C(C)/C=C\c1cccc(-c2cccs2)c1

Atoms in the order of the SMILES: C10, C8, C23, C27, C19, C22, C24, C25, C14, C12, C1, C6, C2, C13, S28, C21

---

10
C2H5BrO2
H 1.300 1.257 -0.588
H 0.654 -1.383 1.471
H -1.655 -1.217 0.552
C -0.101 -0.134 0.215
H 0.670 0.056 -1.734
O 0.895 -0.991 0.628
H -0.353 1.416 -1.224
O -1.253 -0.762 -0.194
Br -0.571 1.041 1.783
C 0.414 0.718 -0.909

Bonds of each atom but hydrogen, with their lengths:
C4: O6 1.377, O8 1.374, Br9 2.015, C10 1.502
O6: H2 0.960, C4 1.377
O8: H3 0.962, C4 1.374
Br9: C4 2.015
C10: H1 1.086, C4 1.502, H5 1.088, H7 1.084

SMILES: CC(O)(O)Br

Atoms in the order of the SMILES: C10, C4, O6, O8, Br9